Deprotonation enthalpies, computed (isolated molecules, 298.15 K, ±2 kJ/mol):

C#CC1CCCCC1Br

ion formed: atom; deprotonation enthalpy (kJ/mol)
[C-]#CC1CCCCC1Br: C; 1551.6

C#CC1CCCCC1C(F)(F)F

[C-]#CC1CCCCC1C(F)(F)F: C; 1560.5

C#CC1CCCCC1C=O

C#CC1CCCC[C-]1C=O: C; 1500.9
[C-]#CC1CCCCC1C=O: C; 1554.3

C#CC1CCCCC1CO

[C-]#CC1CCCCC1CO: C; 1544.5
C#CC1CCCCC1C[O-]: O; 1558.1

C#CC1CCCCC1Cl

[C-]#CC1CCCCC1Cl: C; 1555.3

C#CC1CCCCC1F

[C-]#CC1CCCCC1F: C; 1563.0

C#CC1CCCCC1O

C#CC1CCCCC1[O-]: O; 1546.0
[C-]#CC1CCCCC1O: C; 1553.7

C#CC1CCCCC1S

C#CC1CCCCC1[S-]: S; 1459.2
[C-]#CC1CCCCC1S: C; 1553.6

C#CC1CCCCC1S(C)(=O)=O

C#CC1CCCC[C-]1S(C)(=O)=O: C; 1522.8
[C-]#CC1CCCCC1S(C)(=O)=O: C; 1524.2
C#CC1CCCCC1S([CH2-])(=O)=O: C; 1532.8

C#CC1CCCCC1SC

[C-]#CC1CCCCC1SC: C; 1562.8